# Reaction energies (calculated, isolated molecules, 298.15 K, from a machine-learned potential, ±3 kJ/mol)

| reaction | type | reaction enthalpy (kJ/mol) |
| --- | --- | --- |
| O=CCCC(O)OS(=O)(=O)O ⇌ O=CCC=COS(=O)(=O)O + water, O | reverse of the addition of water to the C=C bond | 79 |
| CC=COS(=O)(=O)O + acetaldehyde, CC=O ⇌ O=CCC=COS(=O)(=O)O + methane, C | reverse of the exchange of groups with methane | -25 |
| O=CCC=Cc1ccc(C(F)(F)F)c(Cl)c1 + hydrogen chloride, Cl ⇌ O=CCC=Cc1ccc(C(F)(F)F)cc1 + chlorine, ClCl | reverse of the chlorination of the aromatic ring | 109 |
| OCCC=Cc1ccc(C(F)(F)F)cc1 ⇌ O=CCC=Cc1ccc(C(F)(F)F)cc1 + hydrogen, [H][H] | reverse of the hydrogenation of the C=O bond | 76 |